**Calculated conformers (isolated molecules, atoms numbered as in the SMILES, hydrogens last, from a machine-learned potential, ±0.004 eV)**

C#CN[C@]1(C)CNC[C@@H]1SC(C)(C)C:

conformer: shape | ΔE (eV)
1: C2-N3-C4-C5 151°; C8-C9-S10-C11 117°; C9-S10-C11-C12 -60° | 0.000
2: C2-N3-C4-C5 59°; C8-C9-S10-C11 69°; C9-S10-C11-C12 47° | 0.014
3: C2-N3-C4-C5 50°; C8-C9-S10-C11 162°; C9-S10-C11-C12 88° | 0.019
4: C2-N3-C4-C5 -51°; C8-C9-S10-C11 110°; C9-S10-C11-C12 66° | 0.049

C#CN[C@]1(Cl)SC[C@](/N=N\c2cccnc2)(B(O)O)[C@]2(C)NC[C@H]12:

1: C2-N3-C4-Cl5 -61°; C7-C8-N9-N10 -38°; N9-N10-C11-C12 -75°; C7-C8-B17-O18 127°; C8-B17-O18-H33 5°; hydrogen bond O18-H···N9 2.30 Å; hydrogen bond O19-H···N22 1.94 Å | 0.000
2: C2-N3-C4-Cl5 -61°; C7-C8-N9-N10 -58°; N9-N10-C11-C12 -85°; C7-C8-B17-O18 177°; C8-B17-O18-H33 177° | 0.284
3: C2-N3-C4-Cl5 -67°; C7-C8-N9-N10 -68°; N9-N10-C11-C12 -96°; C7-C8-B17-O18 170°; C8-B17-O18-H33 176° | 0.384

C#CN[C@H]1O[C@H]([C@H](N)C(N)=O)C[C@@]2(OC)CC[C@@H]12:

1: C2-N3-C4-O5 68°; O5-C6-C7-N8 -61°; C6-C7-N8-H24 160°; C6-C7-C9-N10 114°; C7-C9-N10-H26 -7° | 0.000
2: C2-N3-C4-O5 -68°; O5-C6-C7-N8 67°; C6-C7-N8-H24 75°; C6-C7-C9-N10 139°; C7-C9-N10-H26 1° | 0.064
3: C2-N3-C4-O5 170°; O5-C6-C7-N8 -62°; C6-C7-N8-H24 65°; C6-C7-C9-N10 146°; C7-C9-N10-H26 174° | 0.110
4: C2-N3-C4-O5 169°; O5-C6-C7-N8 -62°; C6-C7-N8-H24 161°; C6-C7-C9-N10 114°; C7-C9-N10-H26 -9° | 0.119
5: C2-N3-C4-O5 -66°; O5-C6-C7-N8 58°; C6-C7-N8-H24 -51°; C6-C7-C9-N10 77°; C7-C9-N10-H26 -18° | 0.160

C#CN[C@H]1O[C@H]([C@@H](N)C(N)=O)C[C@@]2(OC)CC[C@H]12:

1: C2-N3-C4-O5 -68°; O5-C6-C7-N8 169°; C6-C7-N8-H24 145°; C6-C7-C9-N10 44°; C7-C9-N10-H26 -11°; hydrogen bond N8-H···O11 2.10 Å; hydrogen bond N10-H···O5 1.97 Å | 0.000
2: C2-N3-C4-O5 -62°; O5-C6-C7-N8 -65°; C6-C7-N8-H24 168°; C6-C7-C9-N10 28°; C7-C9-N10-H26 -28° | 0.048
3: C2-N3-C4-O5 -70°; O5-C6-C7-N8 -52°; C6-C7-N8-H24 -91°; C6-C7-C9-N10 -131°; C7-C9-N10-H26 -177°; hydrogen bond N8-H···O5 2.21 Å | 0.065
4: C2-N3-C4-O5 59°; O5-C6-C7-N8 -58°; C6-C7-N8-H24 179°; C6-C7-C9-N10 -33°; C7-C9-N10-H26 -172°; hydrogen bond N10-H···O5 2.06 Å | 0.086
5: C2-N3-C4-O5 -64°; O5-C6-C7-N8 49°; C6-C7-N8-H24 -61°; C6-C7-C9-N10 -157°; C7-C9-N10-H26 180° | 0.087